Electron affinities of radicals, computed (gas phase, 298.15 K, from a machine-learned potential, ±2 kJ/mol)

radical: anion; electron affinity (kJ/mol)
[O]C(=O)CCc1cccc(C2CC2)c1: O=C([O-])CCc1cccc(C2CC2)c1; 344.1
O=C(O)[CH]Cc1cccc(C2CC2)c1: O=C(O)[CH-]Cc1cccc(C2CC2)c1; 191.8